Reaction energies, calculated (gas phase, 298.15 K, ±0.8 kcal/mol)

{"reaction": "CS(=O)(=O)C1CCC(C(F)(F)F)CC1 + ClCl ⇌ CS(=O)(=O)C1CCC(C(F)(F)F)CC1Cl + Cl", "type": "chlorination of a saturated carbon", "heat_of_reaction_kcal_per_mol": -28.9, "delta_g_kcal_per_mol": -27.9, "log10_k": 20.5}